Relaxed molecules, calculated positions (Å). Atoms in the order of the SMILES, hydrogens last

Positions:
C1 -0.58 2.62 1.05
C2 -0.84 1.60 0.24
O3 -2.12 1.22 -0.02
C4 0.24 0.85 -0.51
C5 0.09 -0.64 -0.39
O6 -0.97 -1.22 -0.47
O7 1.25 -1.26 -0.20
C8 1.16 -2.69 -0.12
H9 0.44 2.94 1.22
H10 -1.38 3.15 1.54
H11 -2.10 0.30 -0.31
H12 1.22 1.16 -0.17
H13 0.15 1.08 -1.57
H14 0.54 -2.97 0.73
H15 2.18 -3.04 0.02
H16 0.73 -3.09 -1.03

Bonds of each atom but hydrogen, with their lengths:
C1: C2 1.33, H9 1.08, H10 1.08
C2: C1 1.33, O3 1.36, C4 1.51
O3: C2 1.36, H11 0.96
C4: C2 1.51, C5 1.50, H12 1.08, H13 1.09
C5: C4 1.50, O6 1.21, O7 1.33
O6: C5 1.21
O7: C5 1.33, C8 1.44
C8: O7 1.44, H14 1.09, H15 1.09, H16 1.08

Double bonds: C1=C2, C5=O6

SMILES: C=C(O)CC(=O)OC


Positions:
C1 2.25 -3.12 -1.81
C2 2.09 -2.39 -0.51
O3 2.57 -2.71 0.54
O4 1.31 -1.29 -0.67
C5 1.24 -0.46 0.48
C6 2.57 0.25 0.71
O7 3.48 0.23 -0.08
C8 0.17 0.56 0.25
C9 -0.75 0.88 1.16
P10 -1.97 2.21 1.04
C11 -3.50 1.20 1.22
C12 -2.00 2.52 -0.76
H13 2.65 -4.11 -1.62
H14 1.30 -3.17 -2.34
H15 2.95 -2.56 -2.43
H16 1.02 -1.05 1.37
H17 2.62 0.82 1.65
H18 0.22 1.07 -0.71
H19 -0.75 0.34 2.10
H20 -3.55 0.79 2.23
H21 -3.52 0.38 0.50
H22 -4.36 1.84 1.07
H23 -1.10 3.05 -1.07
H24 -2.86 3.15 -0.98
H25 -2.08 1.59 -1.33

Bonds of each atom but hydrogen, with their lengths:
C1: C2 1.50, H13 1.08, H14 1.09, H15 1.09
C2: C1 1.50, O3 1.20, O4 1.36
O3: C2 1.20
O4: C2 1.36, C5 1.42
C5: O4 1.42, C6 1.53, C8 1.50, H16 1.09
C6: C5 1.53, O7 1.21, H17 1.10
O7: C6 1.21
C8: C5 1.50, C9 1.33, H18 1.09
C9: C8 1.33, P10 1.81, H19 1.08
P10: C9 1.81, C11 1.84, C12 1.83
C11: P10 1.84, H20 1.09, H21 1.09, H22 1.08
C12: P10 1.83, H23 1.09, H24 1.09, H25 1.09

Double bonds: C2=O3, C6=O7, C8=C9

C5 [C@@H]: H16, C6, C8 clockwise seen from O4
C8=C9 E: C5 and P10 on opposite sides

SMILES: CC(=O)O[C@@H](C=O)/C=C/P(C)C